# Calculated conformers (isolated molecules, atoms numbered as in the SMILES, hydrogens last, ±0.1 kcal/mol)

## CS[C@@H]1C[C@@H](NC(C)=O)CC[C@H]1C(=O)n1cncn1

conformer: shape | energy above the lowest (kcal/mol)
1: C1-S2-C3-C4 -48°; C4-C5-N6-C7 -76°; C5-N6-C7-C8 180°; C11-C12-C13-O14 105°; C12-C13-N15-C16 176°; S2 on C3 axial; N6 on C5 equatorial; C13 on C12 axial | 0.00
2: C1-S2-C3-C4 -71°; C4-C5-N6-C7 -160°; C5-N6-C7-C8 -176°; C11-C12-C13-O14 107°; C12-C13-N15-C16 174°; S2 on C3 axial; N6 on C5 equatorial; C13 on C12 axial | 1.13
3: C1-S2-C3-C4 -69°; C4-C5-N6-C7 -158°; C5-N6-C7-C8 -179°; C11-C12-C13-O14 108°; C12-C13-N15-C16 175°; S2 on C3 axial; N6 on C5 equatorial; C13 on C12 axial | 1.14
4: C1-S2-C3-C4 -161°; C4-C5-N6-C7 -147°; C5-N6-C7-C8 12°; C11-C12-C13-O14 19°; C12-C13-N15-C16 -177°; S2 on C3 axial; N6 on C5 equatorial; C13 on C12 axial | 2.88
5: C1-S2-C3-C4 -123°; C4-C5-N6-C7 -151°; C5-N6-C7-C8 10°; C11-C12-C13-O14 89°; C12-C13-N15-C16 178°; S2 on C3 equatorial; N6 on C5 axial; C13 on C12 equatorial | 3.10

## CS[C@@H]1C[C@H](NC(C)=O)CC[C@H]1C(=O)n1cncn1

1: C1-S2-C3-C4 63°; C4-C5-N6-C7 158°; C5-N6-C7-C8 179°; C11-C12-C13-O14 60°; C12-C13-N15-C16 180°; S2 on C3 equatorial; N6 on C5 equatorial; C13 on C12 equatorial | 0.00
2: C1-S2-C3-C4 -82°; C4-C5-N6-C7 77°; C5-N6-C7-C8 -177°; C11-C12-C13-O14 71°; C12-C13-N15-C16 -179°; S2 on C3 equatorial; N6 on C5 equatorial; C13 on C12 equatorial | 0.54
3: C1-S2-C3-C4 -81°; C4-C5-N6-C7 78°; C5-N6-C7-C8 -179°; C11-C12-C13-O14 65°; C12-C13-N15-C16 -177°; S2 on C3 equatorial; N6 on C5 equatorial; C13 on C12 equatorial | 0.55
4: C1-S2-C3-C4 -99°; C4-C5-N6-C7 79°; C5-N6-C7-C8 -177°; C11-C12-C13-O14 85°; C12-C13-N15-C16 179°; S2 on C3 equatorial; N6 on C5 equatorial; C13 on C12 equatorial | 0.65
5: C1-S2-C3-C4 -82°; C4-C5-N6-C7 -63°; C5-N6-C7-C8 -177°; C11-C12-C13-O14 74°; C12-C13-N15-C16 180°; S2 on C3 equatorial; N6 on C5 equatorial; C13 on C12 equatorial | 2.53